Isomers, computed (isolated molecules, 298.15 K, ±0.4 kcal/mol)

C11H20N6

isomer	relative enthalpy (kcal/mol)
NN[C@]12CCC[C@H](Cc3ncn[nH]3)C[C@]1(N)C2	20.6
NN[C@]12CCC[C@@H](Cc3ncn[nH]3)C[C@]1(N)C2	18.8
NN[C@]12CCC[C@H](Cc3ncn[nH]3)C[C@@]1(N)C2	5.0
NN[C@]12CCC[C@@H](Cc3ncn[nH]3)C[C@@]1(N)C2	0.0

C7H7N3O

isomer	relative enthalpy (kcal/mol)
C#CN1CNc2[nH]cc(O)c21	88.0
CC(=O)[C@H]1Cc2nncnc21	59.2
N#CCc1cc([C@H]2CO2)[nH]n1	47.9
Cc1ccnc(C#N)c1NO	47.5
COc1cc2c[nH]cc2nn1	45.1
N#Cc1ccc(NO)c(N)c1	39.1
C=Cc1ccc(C(N)=O)nn1	22.4
CC#Cc1c[nH]c(=O)nc1N	18.8
N#Cc1nccc(CCO)n1	18.1
COc1nccc(CC#N)n1	13.2
C=Cc1cnc(C(N)=O)cn1	5.3
C=Cc1nccc(C(N)=O)n1	0.0